Bond dissociation enthalpies of Cc1cccc(N(C)C)n1, calculated (gas phase, 298.15 K, some bonds left out, ±2 kJ/mol)

{"bond": "C-H", "radicals_formed": "Cc1c[c]cc(N(C)C)n1 + hydrogen atom, [H]", "bond_dissociation_enthalpy_kj_per_mol": 467}
{"bond": "C-H", "radicals_formed": "Cc1cc[c]c(N(C)C)n1 + hydrogen atom, [H]", "bond_dissociation_enthalpy_kj_per_mol": 466}
{"bond": "C-C", "radicals_formed": "methyl radical, [CH3] + CN(C)c1ccc[c]n1", "bond_dissociation_enthalpy_kj_per_mol": 415}
{"bond": "C-H", "radicals_formed": "[CH2]c1cccc(N(C)C)n1 + hydrogen atom, [H]", "bond_dissociation_enthalpy_kj_per_mol": 380}
{"bond": "C-N", "radicals_formed": "C[N]c1cccc(C)n1 + methyl radical, [CH3]", "bond_dissociation_enthalpy_kj_per_mol": 308}